Geometry, computed (isolated molecules, Å, at the energy minimum)

23
C11H10ClN
C -0.0447 -1.4936 -1.2808
C -0.9211 -1.7230 -0.2185
C 0.0434 -0.3034 1.6271
H 0.2396 -1.6709 -3.4001
H -3.3813 -3.0955 -2.1022
H 1.3498 3.0474 -0.4385
H 1.4472 1.8251 2.4274
C -2.1403 -2.3286 -0.5292
Cl 2.7909 5.3928 0.2756
C -0.4322 -1.8411 -2.5685
H 2.5709 4.0353 2.2090
N -1.6076 -2.3975 -2.8719
C 0.4861 0.8271 0.8424
C 1.1821 1.8522 1.3754
H 0.2125 -0.2304 2.6956
H 0.2205 0.8649 -0.2067
C 1.6028 3.0050 0.6137
H -0.9529 -2.1122 1.9120
C -0.6006 -1.3987 1.1767
H -2.8559 -2.5509 0.2505
C -2.4352 -2.6342 -1.8501
H 0.9389 -1.0820 -1.1068
C 2.2870 4.0121 1.1677

Structure: Cl/C=C/C=C/C=C\c1ccncc1

23
C11H10ClN
N 2.1363 -3.1220 2.0212
C 0.0653 2.2120 -1.2561
C 0.0750 0.9641 -0.7373
H -0.0743 4.7045 -2.3002
C -1.0155 4.2305 -2.0659
H -2.0741 -1.5306 0.2620
H -0.6752 -3.6669 0.2522
H -2.0503 0.5415 -0.8116
C 1.1565 -3.7484 1.3634
C 0.0087 -1.7040 0.8262
H 1.2320 -4.8269 1.3141
H 1.0182 2.6793 -1.4741
H 2.8354 -1.2946 2.6463
C -1.1257 -1.0092 0.2056
C 0.0863 -3.0971 0.7672
H -2.0945 2.6030 -1.3324
C 2.0469 -1.7920 2.0962
C 1.0209 -1.0472 1.5285
C -1.1026 0.1755 -0.4380
C -1.1125 3.0022 -1.5452
H 1.0375 0.5025 -0.5619
H 0.9970 0.0246 1.6611
Cl -2.3911 5.1992 -2.4214

Structure: Cl/C=C/C=C\C=C/c1ccncc1

22
C9H11ClO
C -3.5027 -1.4509 -0.3291
H 4.5168 1.6993 1.3018
H -2.3471 -0.7736 1.3897
H 1.1718 0.0769 -1.4838
H -4.9195 -0.6352 1.1480
C 0.0129 -0.0797 0.2652
C 3.4426 1.0850 -0.4414
H -3.4334 -1.6330 -1.3958
H 2.2781 0.9251 1.2955
C 4.6486 1.6327 0.2264
Cl 4.9967 3.2987 -0.3599
H 5.5413 1.0558 0.0025
H -0.0189 0.0772 1.3386
H -5.6961 -1.2142 -0.4144
C -1.1754 -0.6176 -0.3576
C -4.8335 -1.2183 0.2394
C 1.1370 0.2302 -0.4100
C -2.2968 -0.9162 0.3155
C 2.3200 0.7709 0.2217
O -4.1954 -2.4830 0.3936
H -1.1422 -0.7805 -1.4304
H 3.4951 0.9504 -1.5157

Structure: ClC/C=C/C=C/C=C/[C@@H]1CO1

22
C9H11ClO
H 0.1626 2.0566 -1.3763
H -4.7303 -1.6730 0.8191
C 0.9157 0.4586 -0.1442
H -3.1755 -2.5192 0.6875
Cl -4.6341 -3.0057 -1.0971
C -0.1320 1.1444 -0.8711
C 4.3601 0.9872 1.2451
C -2.0033 -0.4288 -0.3719
C -3.9129 -1.9300 0.1509
H 4.8613 0.6031 2.1244
O 4.5359 0.2158 0.0604
H -2.0967 1.3747 -1.5475
H -3.9695 -0.0850 -1.0412
C -3.3059 -0.7308 -0.4774
C -1.4208 0.7550 -0.9703
H 2.4586 1.8235 -0.6005
H 4.3994 2.0601 1.1023
C 3.2372 0.2365 0.6752
H -1.3604 -1.0981 0.1873
H 2.9618 -0.6986 1.1503
C 2.1764 0.9142 -0.0808
H 0.6723 -0.4604 0.3760

Structure: ClC/C=C/C=C\C=C\[C@@H]1CO1